Geometry and vibrations (calculated, isolated molecules, Å, at the energy minimum)

**Clc1ccc([C@@H]2C=C[C@H](c3ccco3)C=C2)cc1, C16H13ClO**

31
Clc1ccc([C@@H]2C=C[C@H](c3ccco3)C=C2)cc1 C16H13ClO
C -0.222 -3.802 -1.719
O 1.890 1.333 0.206
C 2.026 3.363 1.116
C 3.326 2.983 0.648
C 1.195 2.330 0.824
H -3.145 -2.617 -0.525
C -2.091 -2.647 -0.771
C -1.277 -1.567 -0.445
H 0.722 -0.787 -0.519
C 3.182 1.750 0.109
C 0.080 -1.623 -0.768
H 1.744 4.280 1.602
H 1.662 -2.784 -1.655
H 4.238 3.550 0.704
H -0.902 2.786 -0.964
C -0.267 2.100 1.038
H -2.911 -0.526 0.396
C -1.842 -0.339 0.249
Cl 0.440 -5.192 -2.515
H -1.317 -0.968 2.299
C -1.572 -3.771 -1.408
H -2.204 -4.610 -1.661
H 3.862 1.066 -0.363
C -1.687 0.876 -0.619
H -0.053 0.979 2.930
H -2.167 0.838 -1.590
C -0.503 0.925 1.946
C -0.988 1.955 -0.274
C -1.203 -0.152 1.595
C 0.612 -2.736 -1.404
H -0.627 3.007 1.537

Vibrational wavenumbers, cm⁻¹: 29, 30, 44, 62, 90, 113, 178, 194, 233, 295, 314, 353, 357, 379, 416, 458, 502, 547, 574, 577, 610, 636, 641, 698, 732, 742, 746, 755, 818, 830, 839, 850, 874, 877, 891, 906, 922, 947, 962, 991, 993, 995, 1000, 1020, 1029, 1035, 1102, 1112, 1118, 1123, 1181, 1185, 1200, 1215, 1219, 1225, 1257, 1262, 1306, 1317, 1338, 1347, 1357, 1399, 1421, 1435, 1445, 1529, 1549, 1622, 1635, 1643, 1686, 1732, 3008, 3016, 3155, 3156, 3175, 3175, 3177, 3182, 3208, 3211, 3256, 3267, 3290
Zero-point energy: 153.4 kcal/mol
Entropy at 298.15 K (vibrations below 60 cm^-1 counted as 60): 514.8 J/(mol K)
Rotational constants (GHz): 0.741, 0.200, 0.167

**Clc1ccc([C@@H]2C=C[C@@H](c3ccco3)C=C2)cc1, C16H13ClO**

31
Clc1ccc([C@@H]2C=C[C@@H](c3ccco3)C=C2)cc1 C16H13ClO
C -0.351 0.700 1.046
H -5.238 0.965 -3.008
O -4.095 -0.776 -0.489
C 0.570 0.023 -1.166
C -1.669 -0.821 -0.443
H -2.227 -0.075 1.561
H 3.036 2.334 0.527
C 3.465 -1.284 1.805
C -2.940 -0.387 -1.101
C -0.517 -0.711 -1.397
Cl 5.990 -0.851 2.662
H -0.260 1.247 1.977
C 2.103 0.416 0.745
C -1.437 -0.037 0.822
H -2.497 0.807 -2.857
H -6.110 -0.478 -0.859
H -1.804 -1.876 -0.175
H 1.365 0.044 -1.901
H -0.602 -1.267 -2.323
C 2.274 -0.887 1.213
C 0.798 0.823 0.086
C -5.122 -0.254 -1.216
C -3.219 0.365 -2.194
H 3.599 -2.293 2.164
C 4.353 0.940 1.477
C 4.498 -0.362 1.930
H 0.903 1.877 -0.194
C 3.152 1.319 0.885
H 5.167 1.642 1.585
H 1.465 -1.598 1.109
C -4.649 0.451 -2.269

Vibrational wavenumbers, cm⁻¹: 17, 20, 40, 51, 78, 108, 178, 195, 219, 310, 315, 331, 393, 398, 415, 449, 469, 542, 579, 608, 610, 614, 643, 671, 728, 741, 746, 763, 814, 840, 840, 843, 876, 878, 893, 906, 926, 958, 961, 982, 991, 993, 1002, 1021, 1031, 1035, 1101, 1117, 1119, 1120, 1166, 1184, 1195, 1214, 1218, 1223, 1254, 1259, 1314, 1320, 1338, 1347, 1356, 1399, 1423, 1435, 1446, 1528, 1548, 1622, 1635, 1644, 1686, 1732, 2995, 3004, 3155, 3158, 3176, 3176, 3179, 3181, 3210, 3211, 3258, 3269, 3292
Zero-point energy: 153.3 kcal/mol
Entropy at 298.15 K (vibrations below 60 cm^-1 counted as 60): 516.0 J/(mol K)
Rotational constants (GHz): 1.730, 0.130, 0.128